# Calculated proton affinities (gas phase, 298.15 K, ±2 kJ/mol)

## CC(=O)c1nc2ccc(CN)cc2[nH]1

ion formed: atom | proton affinity (kJ/mol)
- CC(=O)c1[nH]c2cc(CN)ccc2[nH+]1: N | 944.1
- CC(=O)c1nc2ccc(C[NH3+])cc2[nH]1: N | 920.5

## CC(=O)c1nc2ccc(N(C)C)cc2[nH]1

- CC(=O)c1[nH]c2cc(N(C)C)ccc2[nH+]1: N | 960.9
- CC(=O)c1nc2ccc([NH+](C)C)cc2[nH]1: N | 939.9
- CC(=[OH+])c1nc2ccc(N(C)C)cc2[nH]1: O | 921.6